**Reaction enthalpies from bond strengths, computed (isolated molecules, 298.15 K, bond dissociation enthalpies in kJ/mol, ±2 kJ/mol)**

CCOCC1CCCN1 + ClCl (chlorine) → CCOCC1CC(Cl)CN1 + Cl (hydrogen chloride); broken C-H in CCOCC1CCCN1 408.8, Cl-Cl in ClCl (chlorine) 242.0; formed C-Cl in CCOCC1CC(Cl)CN1 350.0, H-Cl in Cl (hydrogen chloride) 431.1; ΔH 650.8 - 781.1 = -130.3 kJ/mol